# Computed bonds broken and formed (isolated molecules, 298.15 K, bond dissociation enthalpies in kcal/mol, machine-learned potential, ±0.5 kcal/mol)

COCC(O)(O)P(C)C + ClCl -> COCC(O)(O)P(C)CCl + Cl: ΔH -27.4 kcal/mol
  broken: C-H in COCC(O)(O)P(C)C 97.3, Cl-Cl in ClCl 57.8
  formed: C-Cl in COCC(O)(O)P(C)CCl 79.5, H-Cl in Cl 103.0

CSCC(C)CCl + Br -> ClCBr + CCCSC: ΔH 11.7 kcal/mol
  broken: C-C in CSCC(C)CCl 86.3, Br-H in Br 87.2
  formed: C-Br in ClCBr 64.6, C-H in CCCSC 97.2

Cc1nccc(S(C)(=O)=O)n1 + N -> CS(=O)(=O)c1ccnc(CN)n1 + [H][H]: ΔH 19.6 kcal/mol
  broken: C-H in Cc1nccc(S(C)(=O)=O)n1 92.6, N-H in N 107.2
  formed: C-N in CS(=O)(=O)c1ccnc(CN)n1 76.1, H-H in [H][H] 104.1